# Electron affinities of radicals (computed, gas phase, 298.15 K, machine-learned potential, ±0.4 kcal/mol)

{"radical": "NCC[N]CCN", "anion": "NCC[N-]CCN", "electron_affinity_kcal_per_mol": 26.5}
{"radical": "[NH]CCNCCO", "anion": "[NH-]CCNCCO", "electron_affinity_kcal_per_mol": 27.3}
{"radical": "[NH]CCNCC(F)(F)F", "anion": "[NH-]CCNCC(F)(F)F", "electron_affinity_kcal_per_mol": 28.5}
{"radical": "[NH]CCNCCN", "anion": "[NH-]CCNCCN", "electron_affinity_kcal_per_mol": 28.6}
{"radical": "NCC[N]CCO", "anion": "NCC[N-]CCO", "electron_affinity_kcal_per_mol": 31.2}
{"radical": "NC(=O)[CH]NCO", "anion": "NC(=O)[CH-]NCO", "electron_affinity_kcal_per_mol": 33.3}
{"radical": "NCC[N]CO", "anion": "NCC[N-]CO", "electron_affinity_kcal_per_mol": 33.9}
{"radical": "NCC[N]CC(F)(F)F", "anion": "NCC[N-]CC(F)(F)F", "electron_affinity_kcal_per_mol": 35.3}
{"radical": "NC(=O)C[N]CO", "anion": "NC(=O)C[N-]CO", "electron_affinity_kcal_per_mol": 43.5}
{"radical": "NCCNC[O]", "anion": "NCCNC[O-]", "electron_affinity_kcal_per_mol": 49.0}
{"radical": "NCCNCC[O]", "anion": "NCCNCC[O-]", "electron_affinity_kcal_per_mol": 54.0}
{"radical": "[NH]C(=O)CNCO", "anion": "[NH-]C(=O)CNCO", "electron_affinity_kcal_per_mol": 78.2}